# Effects of one substituent (computed, isolated molecules, 298.15 K, machine-learned potential, ±2 kJ/mol)

## Bond dissociation enthalpy

substituent: molecule | product | bond dissociation enthalpy (kJ/mol)
- phenyl: OC(Cc1ccccc1)C1CC1 | OC([CH]c1ccccc1)C1CC1 + [H] | 379
- formyl: O=CCC(O)C1CC1 | O=C[CH]C(O)C1CC1 + [H] | 389
- dimethylamino: CN(C)CC(O)C1CC1 | CN(C)[CH]C(O)C1CC1 + [H] | 392
- acetyl: CC(=O)CC(O)C1CC1 | CC(=O)[CH]C(O)C1CC1 + [H] | 394
- 2-oxopropyl: CC(=O)CCC(O)C1CC1 | CC(=O)C[CH]C(O)C1CC1 + [H] | 416
- H: CC(O)C1CC1 | [CH2]C(O)C1CC1 + [H] | 431

substituent: molecule | product | bond dissociation enthalpy (kJ/mol)
- hydroxy: CC(=O)NCC(N)CO | CC(=O)NCC([NH])CO + [H] | 413
- acetyl: CC(=O)CC(N)CNC(C)=O | CC(=O)CC([NH])CNC(C)=O + [H] | 417
- isopropyl: CC(=O)NCC(N)CC(C)C | CC(=O)NCC([NH])CC(C)C + [H] | 420
- ethyl: CCCC(N)CNC(C)=O | CCCC([NH])CNC(C)=O + [H] | 420
- bromo: CC(=O)NCC(N)CBr | CC(=O)NCC([NH])CBr + [H] | 421
- ethynyl: C#CCC(N)CNC(C)=O | C#CCC([NH])CNC(C)=O + [H] | 421
- benzyl: CC(=O)NCC(N)CCc1ccccc1 | CC(=O)NCC([NH])CCc1ccccc1 + [H] | 423
- methoxycarbonyl: COC(=O)CC(N)CNC(C)=O | COC(=O)CC([NH])CNC(C)=O + [H] | 423
- formyl: CC(=O)NCC(N)CC=O | CC(=O)NCC([NH])CC=O + [H] | 424
- methylthio: CSCC(N)CNC(C)=O | CSCC([NH])CNC(C)=O + [H] | 424
- cyano: CC(=O)NCC(N)CC#N | CC(=O)NCC([NH])CC#N + [H] | 426
- methylsulfonyl: CC(=O)NCC(N)CS(C)(=O)=O | CC(=O)NCC([NH])CS(C)(=O)=O + [H] | 426

## Proton affinity

substituent: molecule | product | proton affinity (kJ/mol)
- ethynyl: C#CCC(=N)OCC(C)C | C#CCC(=[NH2+])OCC(C)C | 947
- H: CC(=N)OCC(C)C | CC(=[NH2+])OCC(C)C | 949
- 4-(trifluoromethyl)phenyl: CC(C)COC(=N)Cc1ccc(C(F)(F)F)cc1 | CC(C)COC(=[NH2+])Cc1ccc(C(F)(F)F)cc1 | 950
- carboxy: CC(C)COC(=N)CC(=O)O | CC(C)COC(=[NH2+])CC(=O)O | 959
- methylsulfinyl: CC(C)COC(=N)CS(C)=O | CC(C)COC(=[NH2+])CS(C)=O | 961
- 2-thienyl: CC(C)COC(=N)Cc1cccs1 | CC(C)COC(=[NH2+])Cc1cccs1 | 963